# Enthalpies of homolysis, computed (isolated molecules, 298.15 K, from a machine-learned potential, ±1.9 kJ/mol)

## c1cc(C2CO2)on1

| bond | radicals formed | enthalpy of homolysis (kJ/mol) |
| --- | --- | --- |
| C-C | [c]1ccno1 + [CH]1CO1 | 483 |
| C-H | [c]1cc(C2CO2)on1 + hydrogen atom, [H] | 489 |
| C-H | [c]1cnoc1C1CO1 + hydrogen atom, [H] | 512 |
| C-H | c1cc([C]2CO2)on1 + hydrogen atom, [H] | 410 |
| C-H | [CH]1OC1c1ccno1 + hydrogen atom, [H] | 436 |

## c1cnoc1

| bond | radicals formed | enthalpy of homolysis (kJ/mol) |
| --- | --- | --- |
| C-H | [c]1cnoc1 + hydrogen atom, [H] | 509 |
| C-H | [c]1ccon1 + hydrogen atom, [H] | 490 |
| C-H | [c]1ccno1 + hydrogen atom, [H] | 497 |

## C#Cc1cncs1

| bond | radicals formed | enthalpy of homolysis (kJ/mol) |
| --- | --- | --- |
| C-C | [C]#C + [c]1cncs1 | 605 |
| C-H | [C]#Cc1cncs1 + hydrogen atom, [H] | 539 |
| C-H | C#Cc1[c]ncs1 + hydrogen atom, [H] | 483 |
| C-H | C#Cc1cn[c]s1 + hydrogen atom, [H] | 465 |

## C=C(C)c1cncs1

| bond | radicals formed | enthalpy of homolysis (kJ/mol) |
| --- | --- | --- |
| C-C | C=[C]c1cncs1 + methyl radical, [CH3] | 394 |
| C-C | C=[C]C + [c]1cncs1 | 504 |
| C-H | [CH]=C(C)c1cncs1 + hydrogen atom, [H] | 470 |
| C-H | [CH2]C(=C)c1cncs1 + hydrogen atom, [H] | 377 |
| C-H | C=C(C)c1[c]ncs1 + hydrogen atom, [H] | 477 |
| C-H | C=C(C)c1cn[c]s1 + hydrogen atom, [H] | 465 |

## C=CCc1cncs1

| bond | radicals formed | enthalpy of homolysis (kJ/mol) |
| --- | --- | --- |
| C-C | vinyl radical, [CH]=C + [CH2]c1cncs1 | 363 |
| C-C | allyl radical, [CH2]C=C + [c]1cncs1 | 394 |
| C-H | [CH]=CCc1cncs1 + hydrogen atom, [H] | 466 |
| C-H | C=[C]Cc1cncs1 + hydrogen atom, [H] | 454 |
| C-H | C=C[CH]c1cncs1 + hydrogen atom, [H] | 336 |
| C-H | C=CCc1[c]ncs1 + hydrogen atom, [H] | 479 |
| C-H | C=CCc1cn[c]s1 + hydrogen atom, [H] | 465 |

## C=Cc1cncs1

| bond | radicals formed | enthalpy of homolysis (kJ/mol) |
| --- | --- | --- |
| C-C | vinyl radical, [CH]=C + [c]1cncs1 | 513 |
| C-H | [CH]=Cc1cncs1 + hydrogen atom, [H] | 467 |
| C-H | C=[C]c1cncs1 + hydrogen atom, [H] | 430 |
| C-H | C=Cc1[c]ncs1 + hydrogen atom, [H] | 479 |
| C-H | C=Cc1cn[c]s1 + hydrogen atom, [H] | 465 |

## CC(=O)Oc1cncs1

| bond | radicals formed | enthalpy of homolysis (kJ/mol) |
| --- | --- | --- |
| C-C | methyl radical, [CH3] + O=[C]Oc1cncs1 | 394 |
| C-O | acetyl radical, C[C]=O + [O]c1cncs1 | 258 |
| C-O | CC([O])=O + [c]1cncs1 | 416 |
| C-H | [CH2]C(=O)Oc1cncs1 + hydrogen atom, [H] | 411 |
| C-H | CC(=O)Oc1[c]ncs1 + hydrogen atom, [H] | 483 |
| C-H | CC(=O)Oc1cn[c]s1 + hydrogen atom, [H] | 462 |

## CCc1cncs1

| bond | radicals formed | enthalpy of homolysis (kJ/mol) |
| --- | --- | --- |
| C-C | methyl radical, [CH3] + [CH2]c1cncs1 | 319 |
| C-C | ethyl radical, [CH2]C + [c]1cncs1 | 454 |
| C-H | [CH2]Cc1cncs1 + hydrogen atom, [H] | 426 |
| C-H | C[CH]c1cncs1 + hydrogen atom, [H] | 357 |
| C-H | CCc1[c]ncs1 + hydrogen atom, [H] | 479 |
| C-H | CCc1cn[c]s1 + hydrogen atom, [H] | 464 |